Reaction enthalpies from bond strengths, computed (gas phase, 298.15 K, bond dissociation enthalpies in kJ/mol, ±2 kJ/mol)

O=P(O)(O)CC(F)F + ClCl -> FC(F)Cl + O=P(O)(O)CCl: ΔH -58.3 kJ/mol
  broken: C-C in O=P(O)(O)CC(F)F 395.5, Cl-Cl in ClCl 242.0
  formed: C-Cl in FC(F)Cl 360.9, C-Cl in O=P(O)(O)CCl 334.9